# Vibrations, calculated (gas phase, harmonic)

## FC(F)(F)OC1NCCCCN1, C6H11F3N2O

Vibrational wavenumbers, cm⁻¹: 27, 60, 73, 170, 192, 248, 274, 313, 330, 364, 450, 456, 500, 519, 569, 627, 640, 656, 702, 755, 810, 848, 867, 924, 930, 947, 965, 1026, 1070, 1091, 1146, 1153, 1179, 1221, 1257, 1258, 1271, 1308, 1324, 1333, 1370, 1394, 1407, 1409, 1419, 1449, 1477, 1485, 1487, 1496, 1515, 1539, 3016, 3030, 3035, 3036, 3042, 3075, 3087, 3092, 3102, 3597, 3608
Zero-point energy: 490.6 kJ/mol
Entropy at 298.15 K (vibrations below 60 cm^-1 counted as 60): 434.6 J/(mol K)
Rotational constants (GHz): 2.079, 0.513, 0.469

## FC(F)(F)O[C@@H]1NCO[C@@H]1C#CCl, C6H5ClF3NO2

Vibrational wavenumbers, cm⁻¹: 27, 36, 55, 86, 114, 148, 193, 221, 309, 318, 356, 403, 438, 496, 513, 585, 622, 667, 690, 745, 778, 826, 917, 927, 979, 1003, 1042, 1127, 1142, 1162, 1164, 1185, 1223, 1264, 1294, 1320, 1337, 1386, 1403, 1427, 1460, 1562, 2303, 3012, 3043, 3102, 3137, 3584
Zero-point energy: 305.8 kJ/mol
Entropy at 298.15 K (vibrations below 60 cm^-1 counted as 60): 466.6 J/(mol K)
Rotational constants (GHz): 0.848, 0.460, 0.328

## FC(F)(F)O[C@@H]1NCO[C@H]1C#CCl, C6H5ClF3NO2

Vibrational wavenumbers, cm⁻¹: 23, 28, 72, 72, 110, 176, 220, 259, 297, 322, 374, 410, 456, 477, 500, 600, 631, 683, 695, 729, 755, 800, 913, 973, 986, 1006, 1051, 1092, 1139, 1156, 1161, 1187, 1251, 1267, 1300, 1320, 1331, 1373, 1402, 1434, 1477, 1538, 2301, 3044, 3045, 3134, 3159, 3566
Zero-point energy: 306.8 kJ/mol
Entropy at 298.15 K (vibrations below 60 cm^-1 counted as 60): 463.4 J/(mol K)
Rotational constants (GHz): 0.839, 0.434, 0.315

## FC(F)(F)O[C@@H]1Nc2n[nH]nc2S1, C4H3F3N4OS

Vibrational wavenumbers, cm⁻¹: 37, 52, 66, 174, 211, 248, 281, 329, 362, 419, 444, 480, 541, 555, 603, 626, 638, 666, 678, 731, 758, 861, 877, 974, 997, 1119, 1140, 1156, 1191, 1195, 1262, 1274, 1316, 1385, 1403, 1434, 1466, 1529, 1634, 3134, 3597, 3701
Zero-point energy: 248.5 kJ/mol
Entropy at 298.15 K (vibrations below 60 cm^-1 counted as 60): 433.2 J/(mol K)
Rotational constants (GHz): 1.776, 0.412, 0.382

## FC(F)(F)O[C@@H]1O[C@@H]2CC[C@H](Oc3cn[nH]c3)[C@@]23CCCCC[C@@H]13, C16H21F3N2O3

Vibrational wavenumbers, cm⁻¹: 13, 17, 39, 49, 56, 61, 107, 120, 155, 164, 176, 204, 218, 254, 277, 298, 313, 332, 351, 357, 381, 384, 442, 449, 470, 499, 506, 530, 541, 583, 607, 624, 637, 661, 677, 691, 708, 740, 751, 764, 793, 811, 821, 836, 847, 865, 871, 907, 926, 936, 940, 981, 988, 1003, 1011, 1018, 1022, 1046, 1057, 1066, 1078, 1080, 1094, 1120, 1127, 1142, 1148, 1163, 1165, 1178, 1206, 1214, 1220, 1231, 1247, 1263, 1264, 1279, 1293, 1297, 1305, 1315, 1321, 1332, 1342, 1349, 1362, 1369, 1379, 1383, 1385, 1388, 1398, 1401, 1404, 1409, 1421, 1426, 1432, 1486, 1487, 1488, 1490, 1500, 1509, 1515, 1516, 1630, 2996, 3011, 3012, 3020, 3027, 3036, 3049, 3054, 3060, 3066, 3074, 3075, 3086, 3095, 3102, 3121, 3122, 3129, 3264, 3280, 3692
Zero-point energy: 974.2 kJ/mol
Entropy at 298.15 K (vibrations below 60 cm^-1 counted as 60): 616.2 J/(mol K)
Rotational constants (GHz): 0.345, 0.165, 0.138

## FC(F)(F)O[C@@H]1OC[C@@H]2CCCC[C@@H]21, C9H13F3O2

Vibrational wavenumbers, cm⁻¹: 21, 50, 80, 86, 158, 192, 205, 300, 337, 351, 383, 417, 438, 478, 515, 589, 610, 646, 675, 739, 754, 787, 829, 870, 883, 897, 929, 938, 964, 991, 1003, 1066, 1070, 1073, 1100, 1118, 1138, 1166, 1181, 1197, 1216, 1248, 1264, 1279, 1290, 1307, 1316, 1334, 1349, 1353, 1377, 1382, 1391, 1402, 1407, 1421, 1430, 1487, 1495, 1497, 1511, 1532, 3013, 3026, 3037, 3040, 3051, 3052, 3060, 3072, 3080, 3087, 3104, 3105, 3116
Zero-point energy: 582.3 kJ/mol
Entropy at 298.15 K (vibrations below 60 cm^-1 counted as 60): 457.1 J/(mol K)
Rotational constants (GHz): 1.078, 0.541, 0.457